Vibrations (calculated, gas phase, harmonic)

**COCOC(=O)N(OC(N)=O)c1nc(Cl)n(C(=O)NC(C)C)n1, C10H15ClN6O6**

Harmonic vibrations (cm^-1): 13, 26, 31, 35, 50, 52, 58, 77, 79, 84, 99, 124, 132, 152, 187, 193, 203, 215, 235, 260, 274, 277, 332, 343, 361, 369, 389, 399, 410, 419, 447, 455, 484, 490, 539, 555, 567, 616, 646, 670, 745, 752, 757, 762, 783, 814, 842, 876, 888, 930, 939, 964, 965, 987, 1002, 1088, 1117, 1131, 1133, 1165, 1185, 1195, 1199, 1215, 1226, 1240, 1255, 1275, 1333, 1350, 1360, 1365, 1391, 1395, 1410, 1427, 1430, 1449, 1483, 1494, 1497, 1498, 1500, 1507, 1514, 1519, 1520, 1557, 1592, 1629, 1811, 1814, 1870, 3032, 3038, 3039, 3072, 3075, 3104, 3114, 3121, 3133, 3135, 3158, 3174, 3587, 3619, 3749
Zero-point energy: 179.6 kcal/mol
Entropy at 298.15 K (vibrations below 60 cm^-1 counted as 60): 697.4 J/(mol K)
Rotational constants (GHz): 0.303, 0.149, 0.106

**COCOC(=O)O/N=C/OC[C@@H]1N[C@@H]([Si](C)(C)C)C[C@H]1P(C)C, C14H29N2O5PSi**

Harmonic vibrations (cm^-1): 18, 20, 26, 40, 44, 50, 54, 63, 77, 86, 102, 115, 124, 140, 149, 152, 169, 174, 177, 178, 192, 199, 203, 208, 209, 219, 237, 242, 265, 273, 288, 315, 328, 338, 373, 385, 414, 424, 463, 503, 542, 597, 613, 632, 678, 687, 700, 700, 715, 727, 731, 734, 760, 778, 789, 820, 823, 829, 862, 862, 872, 890, 904, 913, 927, 945, 953, 962, 962, 972, 978, 987, 1027, 1051, 1076, 1092, 1097, 1133, 1157, 1176, 1185, 1210, 1237, 1254, 1256, 1274, 1275, 1283, 1289, 1291, 1298, 1308, 1314, 1322, 1326, 1329, 1352, 1352, 1359, 1387, 1403, 1435, 1447, 1459, 1463, 1464, 1466, 1469, 1470, 1472, 1477, 1480, 1481, 1483, 1490, 1493, 1499, 1515, 1520, 1677, 1831, 2948, 2996, 3016, 3020, 3023, 3025, 3026, 3027, 3031, 3033, 3069, 3071, 3102, 3102, 3104, 3104, 3106, 3108, 3108, 3111, 3113, 3116, 3120, 3126, 3138, 3158, 3172, 3182, 3539
Zero-point energy: 271.4 kcal/mol
Entropy at 298.15 K (vibrations below 60 cm^-1 counted as 60): 788.4 J/(mol K)
Rotational constants (GHz): 0.336, 0.114, 0.098

**COCOC(=O)O/N=C\OC[C@@H]1N[C@@H]([Si](C)(C)C)C[C@@H]1P(C)C, C14H29N2O5PSi**

Harmonic vibrations (cm^-1): 13, 17, 19, 31, 40, 46, 53, 61, 80, 88, 104, 112, 116, 125, 141, 154, 158, 164, 175, 183, 189, 195, 205, 212, 218, 225, 238, 251, 268, 293, 309, 311, 327, 360, 375, 408, 430, 476, 511, 545, 556, 595, 624, 635, 677, 689, 698, 704, 716, 724, 727, 763, 772, 786, 793, 819, 829, 835, 861, 863, 870, 884, 893, 904, 908, 935, 953, 959, 966, 969, 974, 982, 1047, 1064, 1078, 1092, 1112, 1135, 1141, 1155, 1187, 1198, 1212, 1249, 1252, 1274, 1283, 1287, 1289, 1291, 1296, 1305, 1312, 1316, 1326, 1330, 1334, 1348, 1351, 1377, 1410, 1444, 1454, 1457, 1461, 1462, 1467, 1469, 1470, 1473, 1478, 1480, 1480, 1482, 1501, 1506, 1509, 1513, 1521, 1704, 1812, 2886, 3020, 3024, 3024, 3027, 3028, 3032, 3034, 3043, 3056, 3063, 3072, 3096, 3098, 3104, 3105, 3107, 3108, 3111, 3113, 3114, 3117, 3118, 3126, 3130, 3159, 3170, 3170, 3521
Zero-point energy: 271.7 kcal/mol
Entropy at 298.15 K (vibrations below 60 cm^-1 counted as 60): 785.9 J/(mol K)
Rotational constants (GHz): 0.246, 0.143, 0.114